Enthalpies of homolysis of C#Cc1ccc(F)s1 (computed, isolated molecules, 298.15 K, ±0.02 eV)

bond	radicals formed	enthalpy of homolysis (eV)
C-C	[C]#C + Fc1cc[c]s1	6.262
C-F	C#Cc1cc[c]s1 + fluorine atom, [F]	5.363
C-H	[C]#Cc1ccc(F)s1 + hydrogen atom, [H]	5.447
C-H	C#Cc1[c]cc(F)s1 + hydrogen atom, [H]	5.053
C-H	C#Cc1c[c]c(F)s1 + hydrogen atom, [H]	5.120